**Calculated bonds broken and formed (isolated molecules, 298.15 K, bond dissociation enthalpies in kcal/mol, ±0.5 kcal/mol)**

COc1cnc(CN)nc1 + hydrogen peroxide (OO) -> NCc1ncc(O)cn1 + methyl hydroperoxide (COO); broken C-O in COc1cnc(CN)nc1 101.8, O-O in hydrogen peroxide (OO) 50.1; formed C-O in NCc1ncc(O)cn1 111.1, O-O in methyl hydroperoxide (COO) 44.1; ΔH 151.9 - 155.2 = -3.3 kcal/mol

CC(C)(C)CC(=O)c1cccc(C(C)(C)C)c1 + hydrogen sulfide (S) -> CC(C)(C)CC(=O)c1cccc(S)c1 + isobutane (CC(C)C); broken C-C in CC(C)(C)CC(=O)c1cccc(C(C)(C)C)c1 98.7, S-H in hydrogen sulfide (S) 90.9; formed C-S in CC(C)(C)CC(=O)c1cccc(S)c1 87.7, C-H in isobutane (CC(C)C) 96.8; ΔH 189.6 - 184.5 = 5.1 kcal/mol

[N-]=[N+]=NCCCN + methane (C) -> methylamine (CN) + CCCN=[N+]=[N-]; broken N-C in [N-]=[N+]=NCCCN 86.6, C-H in methane (C) 104.7; formed N-C in methylamine (CN) 84.2, C-H in CCCN=[N+]=[N-] 101.9; ΔH 191.3 - 186.1 = 5.2 kcal/mol